Conformers, calculated (gas phase, atoms numbered as in the SMILES, hydrogens last, ±0.4 kJ/mol)

CC(=O)CC/C=C/O:

conformer: shape, ΔE (kJ/mol)
1: C1-C2-C4-C5 173°; C2-C4-C5-C6 -66°; C4-C5-C6-C7 -114°; C6-C7-O8-H18 0°, 0.00
2: C1-C2-C4-C5 157°; C2-C4-C5-C6 -73°; C4-C5-C6-C7 106°; C6-C7-O8-H18 0°, 2.10
3: C1-C2-C4-C5 -177°; C2-C4-C5-C6 -178°; C4-C5-C6-C7 -114°; C6-C7-O8-H18 1°, 2.52
4: C1-C2-C4-C5 158°; C2-C4-C5-C6 -72°; C4-C5-C6-C7 104°; C6-C7-O8-H18 178°, 4.47
5: C1-C2-C4-C5 -57°; C2-C4-C5-C6 -57°; C4-C5-C6-C7 124°; C6-C7-O8-H18 2°, 4.75

CC(=O)CC/C=C\O:

1: C1-C2-C4-C5 -169°; C2-C4-C5-C6 75°; C4-C5-C6-C7 -98°; C6-C7-O8-H18 23°; hydrogen bond O8-H···O3 1.86 Å, 0.00
2: C1-C2-C4-C5 -177°; C2-C4-C5-C6 180°; C4-C5-C6-C7 113°; C6-C7-O8-H18 3°, 19.51